Computed reaction enthalpies from bond strengths (isolated molecules, 298.15 K, bond dissociation enthalpies in kcal/mol, from a machine-learned potential, ±0.4 kcal/mol):

CSCC=N + hydrogen ([H][H]) → methane (C) + N=CCS
Broken: C-S in CSCC=N 75.0, H-H in hydrogen ([H][H]) 104.1
Formed: C-H in methane (C) 104.7, S-H in N=CCS 87.7
ΔH = 179.1 - 192.4 = -13.3 kcal/mol

COC(C)CO + hydrogen ([H][H]) → COC(C)C + water (O)
Broken: C-O in COC(C)CO 97.1, H-H in hydrogen ([H][H]) 104.1
Formed: C-H in COC(C)C 102.8, O-H in water (O) 118.6
ΔH = 201.2 - 221.4 = -20.2 kcal/mol